Molecules in contact (calculated, gas phase, best geometry found, against the relaxed molecules far apart, ±0.4 kJ/mol):

pair: binding energy (kJ/mol); closest contact
CC(=N)CO with N-methylacetamide, CNC(C)=O: 32; H···H 2.45 Å